Computed conformers (isolated molecules, atoms numbered as in the SMILES, hydrogens last, ±0.4 kJ/mol)

N#CCc1ccc(C(=O)O)s1:

| conformer | shape | energy above the lowest (kJ/mol) |
| --- | --- | --- |
| 1 | C2-C3-C4-C5 -81°; C6-C7-C8-O9 -179°; C7-C8-O10-H16 -180° | 0.00 |
| 2 | C2-C3-C4-C5 -84°; C6-C7-C8-O9 0°; C7-C8-O10-H16 -180° | 0.12 |
| 3 | C2-C3-C4-C5 -76°; C6-C7-C8-O9 -175°; C7-C8-O10-H16 3° | 23.98 |
| 4 | C2-C3-C4-C5 -128°; C6-C7-C8-O9 -14°; C7-C8-O10-H16 -7° | 25.45 |

N#CCN[C@]1(O[C@H]2CC[C@H]3CNC[C@H]3C2)C[C@@H](NO)C[C@H]1NO:

| conformer | shape | energy above the lowest (kJ/mol) |
| --- | --- | --- |
| 1 | C2-C3-N4-C5 68°; C3-N4-C5-O6 -69°; N4-C5-O6-C7 -59°; C5-O6-C7-C8 136°; C16-C17-N18-O19 -55° | 0.00 |
| 2 | C2-C3-N4-C5 -88°; C3-N4-C5-O6 -55°; N4-C5-O6-C7 -68°; C5-O6-C7-C8 120°; C16-C17-N18-O19 -178°; O6 on C7 equatorial; C11 on C10 axial; C13 on C14 equatorial | 0.29 |
| 3 | C2-C3-N4-C5 -172°; C3-N4-C5-O6 -37°; N4-C5-O6-C7 -101°; C5-O6-C7-C8 64°; C16-C17-N18-O19 27°; hydrogen bond O23-H···O6 1.96 Å | 4.45 |
| 4 | C2-C3-N4-C5 158°; C3-N4-C5-O6 -66°; N4-C5-O6-C7 -60°; C5-O6-C7-C8 116°; C16-C17-N18-O19 175°; hydrogen bond N18-H···O23 2.19 Å | 11.56 |
| 5 | C2-C3-N4-C5 -64°; C3-N4-C5-O6 86°; N4-C5-O6-C7 63°; C5-O6-C7-C8 137°; C16-C17-N18-O19 69°; O6 on C7 equatorial; C11 on C10 axial; C13 on C14 equatorial | 13.31 |

N#CCN[C@]1(O[C@H]2CC[C@H]3CNC[C@@H]3C2)C[C@H](NO)C[C@@H]1NO:

| conformer | shape | energy above the lowest (kJ/mol) |
| --- | --- | --- |
| 1 | C2-C3-N4-C5 180°; C3-N4-C5-O6 52°; N4-C5-O6-C7 -170°; C5-O6-C7-C8 103°; C16-C17-N18-O19 55° | 0.00 |
| 2 | C2-C3-N4-C5 180°; C3-N4-C5-O6 -45°; N4-C5-O6-C7 -159°; C5-O6-C7-C8 157°; C16-C17-N18-O19 -70°; O6 on C7 axial; C11 on C10 equatorial; C13 on C14 equatorial; hydrogen bond O23-H···N4 2.14 Å | 0.82 |
| 3 | C2-C3-N4-C5 180°; C3-N4-C5-O6 154°; N4-C5-O6-C7 -81°; C5-O6-C7-C8 66°; C16-C17-N18-O19 -69°; O6 on C7 axial; C11 on C10 equatorial; C13 on C14 equatorial | 1.00 |
| 4 | C2-C3-N4-C5 64°; C3-N4-C5-O6 141°; N4-C5-O6-C7 -60°; C5-O6-C7-C8 125°; C16-C17-N18-O19 58°; O6 on C7 axial; C11 on C10 equatorial; C13 on C14 equatorial | 3.94 |
| 5 | C2-C3-N4-C5 -93°; C3-N4-C5-O6 -66°; N4-C5-O6-C7 -61°; C5-O6-C7-C8 144°; C16-C17-N18-O19 79°; hydrogen bond O23-H···O6 2.12 Å | 6.18 |

N#CCN[C@]1(O[C@@H]2CC[C@H]3CNC[C@H]3C2)C[C@H](NO)C[C@H]1NO:

| conformer | shape | energy above the lowest (kJ/mol) |
| --- | --- | --- |
| 1 | C2-C3-N4-C5 85°; C3-N4-C5-O6 57°; N4-C5-O6-C7 68°; C5-O6-C7-C8 -97°; C16-C17-N18-O19 77°; O6 on C7 equatorial; C11 on C10 equatorial; C13 on C14 axial; hydrogen bond O19-H···N1 2.02 Å | 0.00 |
| 2 | C2-C3-N4-C5 -84°; C3-N4-C5-O6 -175°; N4-C5-O6-C7 -64°; C5-O6-C7-C8 -127°; C16-C17-N18-O19 80°; O6 on C7 equatorial; C11 on C10 equatorial; C13 on C14 axial; hydrogen bond O19-H···N1 2.13 Å; hydrogen bond O23-H···O6 2.01 Å | 6.19 |
| 3 | C2-C3-N4-C5 -85°; C3-N4-C5-O6 62°; N4-C5-O6-C7 -117°; C5-O6-C7-C8 -92°; C16-C17-N18-O19 52°; O6 on C7 equatorial; C11 on C10 equatorial; C13 on C14 axial | 10.28 |
| 4 | C2-C3-N4-C5 -168°; C3-N4-C5-O6 99°; N4-C5-O6-C7 -43°; C5-O6-C7-C8 -79°; C16-C17-N18-O19 -51°; O6 on C7 equatorial; C11 on C10 equatorial; C13 on C14 axial | 27.77 |
| 5 | C2-C3-N4-C5 -97°; C3-N4-C5-O6 -52°; N4-C5-O6-C7 -90°; C5-O6-C7-C8 -169°; C16-C17-N18-O19 -61°; O6 on C7 equatorial; C11 on C10 equatorial; C13 on C14 axial; hydrogen bond O19-H···N4 1.98 Å | 29.70 |

CO/C(CSC)=N/CSC:

| conformer | shape | energy above the lowest (kJ/mol) |
| --- | --- | --- |
| 1 | C1-O2-C3-C4 179°; O2-C3-C4-S5 -100°; C3-C4-S5-C6 61°; C3-N7-C8-S9 82°; N7-C8-S9-C10 61° | 0.00 |
| 2 | C1-O2-C3-C4 178°; O2-C3-C4-S5 -111°; C3-C4-S5-C6 45°; C3-N7-C8-S9 -108°; N7-C8-S9-C10 -69° | 2.50 |
| 3 | C1-O2-C3-C4 177°; O2-C3-C4-S5 -72°; C3-C4-S5-C6 -67°; C3-N7-C8-S9 81°; N7-C8-S9-C10 60° | 4.85 |
| 4 | C1-O2-C3-C4 -178°; O2-C3-C4-S5 98°; C3-C4-S5-C6 -180°; C3-N7-C8-S9 -85°; N7-C8-S9-C10 -62° | 5.04 |
| 5 | C1-O2-C3-C4 178°; O2-C3-C4-S5 -101°; C3-C4-S5-C6 62°; C3-N7-C8-S9 180°; N7-C8-S9-C10 -63° | 7.48 |

CO/C(CSC)=N\CSC:

| conformer | shape | energy above the lowest (kJ/mol) |
| --- | --- | --- |
| 1 | C1-O2-C3-C4 15°; O2-C3-C4-S5 72°; C3-C4-S5-C6 57°; C3-N7-C8-S9 -88°; N7-C8-S9-C10 -68° | 0.00 |
| 2 | C1-O2-C3-C4 -13°; O2-C3-C4-S5 -73°; C3-C4-S5-C6 -66°; C3-N7-C8-S9 -85°; N7-C8-S9-C10 -66° | 3.37 |
| 3 | C1-O2-C3-C4 7°; O2-C3-C4-S5 76°; C3-C4-S5-C6 68°; C3-N7-C8-S9 -162°; N7-C8-S9-C10 -63° | 5.28 |
| 4 | C1-O2-C3-C4 -15°; O2-C3-C4-S5 -73°; C3-C4-S5-C6 -66°; C3-N7-C8-S9 -105°; N7-C8-S9-C10 67° | 5.63 |
| 5 | C1-O2-C3-C4 -8°; O2-C3-C4-S5 -76°; C3-C4-S5-C6 -64°; C3-N7-C8-S9 179°; N7-C8-S9-C10 -62° | 6.24 |